## Isomers of C12H11ClO4 (computed, isolated molecules, 298.15 K, ±0.7 kcal/mol)

| isomer | relative enthalpy (kcal/mol) |
| --- | --- |
| O=C(O)C[C@H]1C(=O)OC[C@H]1c1ccc(Cl)cc1 | 0.0 |
| O=C(O)C/C(O)=C/C(=O)Cc1ccc(Cl)cc1 | 11.4 |
| CC(=O)O[C@H]1C(=O)OC[C@H]1c1ccc(Cl)cc1 | 12.0 |
| COC(=O)[C@H]1C(=O)OC[C@@H]1c1ccc(Cl)cc1 | 14.3 |
| CC(=O)OC(=O)/C=C/[C@H](O)c1ccc(Cl)cc1 | 27.6 |